# Acidities (calculated, gas phase, 298.15 K, from a machine-learned potential, ±2 kJ/mol)

## CCOC(=O)OCB(O)O

| ion formed | atom | deprotonation enthalpy (kJ/mol) |
| --- | --- | --- |
| CCOC(=O)OCB([O-])O | O | 1487 |

## CCOC(=O)OCC(C)=O

| ion formed | atom | deprotonation enthalpy (kJ/mol) |
| --- | --- | --- |
| [CH2-]C(=O)COC(=O)OCC | C | 1506 |
| CCOC(=O)O[CH-]C(C)=O | C | 1507 |

## CCOC(=O)OCS(C)(=O)=O

| ion formed | atom | deprotonation enthalpy (kJ/mol) |
| --- | --- | --- |
| [CH2-]S(=O)(=O)COC(=O)OCC | C | 1508 |
| CCOC(=O)O[CH-]S(C)(=O)=O | C | 1513 |